Calculated conformers (gas phase, atoms numbered as in the SMILES, hydrogens last, machine-learned potential, ±0.1 kcal/mol)

CC(=O)N[C@@H](CC=O)CCC(=O)O

conformer: shape | relative energy (kcal/mol)
1: C1-C2-N4-C5 178°; C2-N4-C5-C6 137°; N4-C5-C6-C7 57°; C5-C6-C7-O8 -10°; N4-C5-C9-C10 63°; hydrogen bond N4-H···O8 2.21 Å | 0.00
2: C1-C2-N4-C5 -175°; C2-N4-C5-C6 87°; N4-C5-C6-C7 -58°; C5-C6-C7-O8 114°; N4-C5-C9-C10 57°; hydrogen bond N4-H···O12 2.22 Å | 1.06
3: C1-C2-N4-C5 169°; C2-N4-C5-C6 -62°; N4-C5-C6-C7 -63°; C5-C6-C7-O8 0°; N4-C5-C9-C10 51° | 1.11
4: C1-C2-N4-C5 179°; C2-N4-C5-C6 76°; N4-C5-C6-C7 64°; C5-C6-C7-O8 120°; N4-C5-C9-C10 63°; hydrogen bond N4-H···O12 2.04 Å | 1.77
5: C1-C2-N4-C5 -176°; C2-N4-C5-C6 76°; N4-C5-C6-C7 62°; C5-C6-C7-O8 -4°; N4-C5-C9-C10 -176° | 2.78

CC(=O)C/C=N/CNC(C)=O

1: C1-C2-C4-C5 -46°; C2-C4-C5-N6 110°; C5-N6-C7-N8 114°; N6-C7-N8-C9 -75°; C7-N8-C9-C10 172° | 0.00
2: C1-C2-C4-C5 75°; C2-C4-C5-N6 1°; C5-N6-C7-N8 111°; N6-C7-N8-C9 -76°; C7-N8-C9-C10 172° | 1.04
3: C1-C2-C4-C5 48°; C2-C4-C5-N6 121°; C5-N6-C7-N8 -108°; N6-C7-N8-C9 78°; C7-N8-C9-C10 -174° | 2.07
4: C1-C2-C4-C5 -170°; C2-C4-C5-N6 128°; C5-N6-C7-N8 137°; N6-C7-N8-C9 -177°; C7-N8-C9-C10 -178° | 2.58
5: C1-C2-C4-C5 171°; C2-C4-C5-N6 -124°; C5-N6-C7-N8 138°; N6-C7-N8-C9 -175°; C7-N8-C9-C10 -176° | 2.61

CC(=O)C/C=N\CNC(C)=O

1: C1-C2-C4-C5 -179°; C2-C4-C5-N6 -97°; C5-N6-C7-N8 88°; N6-C7-N8-C9 -105°; C7-N8-C9-C10 167° | 0.00
2: C1-C2-C4-C5 -130°; C2-C4-C5-N6 135°; C5-N6-C7-N8 -113°; N6-C7-N8-C9 82°; C7-N8-C9-C10 -170° | 0.71
3: C1-C2-C4-C5 172°; C2-C4-C5-N6 179°; C5-N6-C7-N8 180°; N6-C7-N8-C9 179°; C7-N8-C9-C10 -178° | 2.81
4: C1-C2-C4-C5 -84°; C2-C4-C5-N6 111°; C5-N6-C7-N8 -173°; N6-C7-N8-C9 165°; C7-N8-C9-C10 -177° | 3.42
5: C1-C2-C4-C5 80°; C2-C4-C5-N6 -110°; C5-N6-C7-N8 -180°; N6-C7-N8-C9 -177°; C7-N8-C9-C10 -178° | 3.42

C1CC[C@@H](CCC[C@@H]2CC[C@@H]3CCCC[C@@H]3NCN2)CNC1

1: C3-C4-C5-C6 178°; C4-C5-C6-C7 60°; C5-C6-C7-C8 172°; C6-C7-C8-C9 -176° | 0.00
2: C3-C4-C5-C6 -178°; C4-C5-C6-C7 56°; C5-C6-C7-C8 56°; C6-C7-C8-C9 -177° | 0.62
3: C3-C4-C5-C6 -52°; C4-C5-C6-C7 -176°; C5-C6-C7-C8 175°; C6-C7-C8-C9 -178° | 0.96
4: C3-C4-C5-C6 -53°; C4-C5-C6-C7 -175°; C5-C6-C7-C8 -172°; C6-C7-C8-C9 -57° | 1.62
5: C3-C4-C5-C6 -173°; C4-C5-C6-C7 173°; C5-C6-C7-C8 -177°; C6-C7-C8-C9 -66° | 1.78

C1CC[C@@H](CCC[C@@H]2CC[C@H]3CCCC[C@H]3NCN2)CNC1

1: C3-C4-C5-C6 -163°; C4-C5-C6-C7 -168°; C5-C6-C7-C8 68°; C6-C7-C8-C9 -173°; C10 on C11 axial; N17 on C16 equatorial | 0.00
2: C3-C4-C5-C6 -176°; C4-C5-C6-C7 58°; C5-C6-C7-C8 -177°; C6-C7-C8-C9 -63°; C10 on C11 axial; N17 on C16 equatorial | 1.93
3: C3-C4-C5-C6 -60°; C4-C5-C6-C7 -93°; C5-C6-C7-C8 68°; C6-C7-C8-C9 -172°; C10 on C11 axial; N17 on C16 equatorial | 2.45
4: C3-C4-C5-C6 75°; C4-C5-C6-C7 -179°; C5-C6-C7-C8 63°; C6-C7-C8-C9 48°; C10 on C11 axial; N17 on C16 equatorial | 2.85
5: C3-C4-C5-C6 -57°; C4-C5-C6-C7 -59°; C5-C6-C7-C8 -61°; C6-C7-C8-C9 83°; C10 on C11 axial; N17 on C16 equatorial | 3.94

C1CC[C@@H](CCC[C@H]2CC[C@@H]3CCCC[C@@H]3NCN2)CNC1

1: C3-C4-C5-C6 71°; C4-C5-C6-C7 94°; C5-C6-C7-C8 -178°; C6-C7-C8-C9 170°; C10 on C11 axial; N17 on C16 equatorial | 0.00
2: C3-C4-C5-C6 -173°; C4-C5-C6-C7 -103°; C5-C6-C7-C8 178°; C6-C7-C8-C9 -61°; C10 on C11 axial; N17 on C16 equatorial | 3.15
3: C3-C4-C5-C6 -170°; C4-C5-C6-C7 54°; C5-C6-C7-C8 53°; C6-C7-C8-C9 59° | 5.98
4: C3-C4-C5-C6 -165°; C4-C5-C6-C7 175°; C5-C6-C7-C8 59°; C6-C7-C8-C9 55° | 6.09